**Reaction enthalpies from bond strengths, computed (isolated molecules, 298.15 K, bond dissociation enthalpies in kJ/mol, from a machine-learned potential, ±2 kJ/mol)**

O=C(CC1CCC1)c1ccncc1 + hydrogen chloride, Cl -> O=C(CC1CCC1Cl)c1ccncc1 + hydrogen, [H][H]; broken C-H in O=C(CC1CCC1)c1ccncc1 419.8, Cl-H in hydrogen chloride, Cl 431.1; formed C-Cl in O=C(CC1CCC1Cl)c1ccncc1 367.4, H-H in hydrogen, [H][H] 435.4; ΔH 850.9 - 802.8 = 48.1 kJ/mol

O=C(CCc1ccccc1)c1ccco1 + hydrogen chloride, Cl -> O=C(Cl)CCc1ccccc1 + furan, c1ccoc1; broken C-C in O=C(CCc1ccccc1)c1ccco1 446.4, Cl-H in hydrogen chloride, Cl 431.1; formed C-Cl in O=C(Cl)CCc1ccccc1 353.3, C-H in furan, c1ccoc1 501.7; ΔH 877.5 - 855.0 = 22.5 kJ/mol

O=C(CCl)Cc1cccs1 + bromine, BrBr -> O=C(Cc1cccs1)C(Cl)Br + hydrogen bromide, Br; broken C-H in O=C(CCl)Cc1cccs1 377.9, Br-Br in bromine, BrBr 192.5; formed C-Br in O=C(Cc1cccs1)C(Cl)Br 232.3, H-Br in hydrogen bromide, Br 364.7; ΔH 570.4 - 597.0 = -26.6 kJ/mol

O=C(CCl)c1cccs1 + hydrogen chloride, Cl -> O=C(CCl)c1sccc1Cl + hydrogen, [H][H]; broken C-H in O=C(CCl)c1cccs1 483.6, Cl-H in hydrogen chloride, Cl 431.1; formed C-Cl in O=C(CCl)c1sccc1Cl 401.9, H-H in hydrogen, [H][H] 435.4; ΔH 914.7 - 837.3 = 77.4 kJ/mol

O=C(CF)COc1ccccc1 + hydrogen, [H][H] -> O=CCF + anisole, COc1ccccc1; broken C-C in O=C(CF)COc1ccccc1 333.8, H-H in hydrogen, [H][H] 435.4; formed C-H in O=CCF 376.6, C-H in anisole, COc1ccccc1 408.1; ΔH 769.2 - 784.7 = -15.5 kJ/mol